**Enthalpies of homolysis (calculated, gas phase, 298.15 K, ±0.02 eV)**

COCOc1c(Cl)nnc(F)c1O

bond: radicals formed, enthalpy of homolysis (eV)
C-F: COCOc1c(O)[c]nnc1Cl + [F], 5.357
C-O: COCOc1[c]c(F)nnc1Cl + [OH], 4.828
C-O: COC[O] + Oc1[c]c(Cl)nnc1F, 4.415
C-H: CO[CH]Oc1c(Cl)nnc(F)c1O + [H], 4.324
C-H: [CH2]OCOc1c(Cl)nnc(F)c1O + [H], 4.323
C-O: C[O] + [CH2]Oc1c(Cl)nnc(F)c1O, 4.054
C-Cl: COCOc1[c]nnc(F)c1O + [Cl], 3.995
O-H: COCOc1c(Cl)nnc(F)c1[O] + [H], 3.949
C-O: [CH3] + [O]COc1c(Cl)nnc(F)c1O, 3.692
C-O: [CH2]OC + [O]c1c(Cl)nnc(F)c1O, 2.982

CN=C(CC(C)=O)CC(F)F

C-F: CN=C(C[CH]F)CC(C)=O + [F], 5.256
C-H: CN=C(C[C](F)F)CC(C)=O + [H], 4.437
C-H: [CH2]C(=O)CC(CC(F)F)=NC + [H], 4.200
C-H: CN=C([CH]C(F)F)CC(C)=O + [H], 4.024
C-C: CN=[C]CC(C)=O + [CH2]C(F)F, 3.865
C-H: CN=C([CH]C(C)=O)CC(F)F + [H], 3.844
C-H: [CH2]N=C(CC(C)=O)CC(F)F + [H], 3.835
C-C: CN=C(C[C]=O)CC(F)F + [CH3], 3.725
C-C: [CH2]C(CC(C)=O)=NC + F[CH]F, 3.721
C-C: CN=[C]CC(F)F + [CH2]C(C)=O, 3.547
C-N: [CH3] + CC(=O)CC(=[N])CC(F)F, 3.203
C-C: [CH2]C(CC(F)F)=NC + C[C]=O, 3.155